## Computed electron affinities of radicals (isolated molecules, 298.15 K, from a machine-learned potential, ±0.02 eV)

radical: anion | electron affinity (eV)
C1COC[N]C2CCCC2C1: C1COC[N-]C2CCCC2C1 | 1.404
C1COC2=N[N]N=C2C1: C1COc2n[n-]nc2C1 | 2.843